Isomers, computed (gas phase, 298.15 K)

C12H17FN4O2S2 (±0.013 eV)

isomer	relative enthalpy (eV)
O=C[C@@H](F)Cc1nnc(SCN[C@H]2OC[C@@H]3NCC[C@@H]32)s1	0.000
O=C[C@@H](F)Cc1nnc(SCN[C@@H]2OC[C@H]3NCC[C@@H]23)s1	0.036
O=C[C@@H](F)Cc1nnc(SCN[C@@H]2OC[C@@H]3NCC[C@H]32)s1	0.652
O=C[C@@H](F)Cc1nnc(SCN[C@@H]2OC[C@H]3NCC[C@H]23)s1	0.568

C17H24O (±0.012 eV)

isomer	relative enthalpy (eV)
c1ccc(OC[C@H]2CC[C@H]3CCC[C@H]3CC2)cc1	0.028
c1ccc(OC[C@@H]2CC[C@H]3CCC[C@H]3CC2)cc1	0.035
c1ccc(OCC2CC[C@@H]3CCC[C@H]3CC2)cc1	0.000

C8H11F2NO (±0.01 eV)

isomer	relative enthalpy (eV)
O=C1N[C@@H](C(F)F)[C@@H]1C1CCC1	0.000
O=C1N[C@@H](C(F)F)[C@H]1C1CCC1	0.041

C19H27N (±0.04 eV)

isomer	relative enthalpy (eV)
C(=C\C1CCCCCC1)/c1cc2c(cn1)CCCCC2	0.000
CC(C)[C@@H]1CC[C@@H]2C[C@@H](N(C)c3cccc4c3CC4)[C@@H]21	1.594

C10H17NO3 (±0.01 eV)

isomer	relative enthalpy (eV)
CC(=O)N[C@H]1CC[C@H](OC(C)=O)CC1	0.000
CC(=O)N[C@H]1CC[C@@H](OC(C)=O)CC1	0.007

C10H16O2 (±0.01 eV)

isomer	relative enthalpy (eV)
CC(C)[C@@H]1C[C@H]1/C=C/CC(=O)O	0.000
CC(C)[C@@H]1C[C@@H]1/C=C/CC(=O)O	0.041
CC(C)[C@@H]1C[C@@H]1/C=C\CC(=O)O	0.085
CC(C)[C@@H]1C[C@H]1/C=C\CC(=O)O	0.022

C19H34FNO2 (±0.014 eV)

isomer	relative enthalpy (eV)
CC(C)[C@]1(N[C@@H]2CCC[C@@H]3[C@H](C[C@@H]3C)[C@H]2CCO)C[C@](O)(F)C1	0.114
CC(C)[C@]1(N[C@@H]2CCC[C@H]3[C@@H](C[C@@H]3C)[C@H]2CCO)C[C@](O)(F)C1	0.019
CC(C)[C@]1(N[C@@H]2CCC[C@@H]3[C@@H](C[C@@H]3C)[C@@H]2CCO)C[C@@](O)(F)C1	0.153
CC(C)[C@]1(N[C@@H]2CCC[C@@H]3[C@@H](C[C@H]3C)[C@@H]2CCO)C[C@](O)(F)C1	0.000

C7H7F3O (±0.02 eV)

isomer	relative enthalpy (eV)
FC(F)(F)OC1C=CCC=C1	0.000
FC(F)(F)OC1=C[C@@H]1C1CC1	2.787
C=CC[C@@H]1C=C1OC(F)(F)F	2.540